Computed enthalpies of isomers of C7H13FSi (gas phase, 298.15 K, machine-learned potential, ±0.19 kcal/mol)

isomer	enthalpy above the lowest of these (kcal/mol)
C[Si](C)(C)/C=C/C=C\F	0.0
C[Si](C)(C)/C=C/C=C/F	0.3
C[Si](C)(C)/C=C\C=C/F	0.9
C[Si](C)(C)/C=C\C=C\F	1.0